Vibrations of CCO[C@@H]1[C@H](O)Oc2nnsc2[C@H]1C(=O)Nc1ccco1, C12H13N3O5S, computed (isolated molecules, harmonic)

Harmonic vibrations (cm^-1): 25, 38, 40, 50, 58, 84, 90, 102, 137, 172, 194, 204, 245, 273, 286, 297, 310, 331, 336, 350, 377, 436, 470, 514, 554, 568, 601, 604, 642, 655, 661, 682, 710, 712, 726, 755, 812, 815, 827, 839, 871, 877, 897, 924, 940, 980, 995, 1030, 1037, 1062, 1097, 1099, 1111, 1135, 1160, 1174, 1179, 1191, 1205, 1221, 1240, 1267, 1273, 1278, 1291, 1314, 1335, 1356, 1387, 1389, 1412, 1415, 1421, 1442, 1456, 1497, 1508, 1531, 1562, 1579, 1600, 1657, 1741, 3003, 3010, 3034, 3049, 3058, 3088, 3130, 3139, 3266, 3301, 3306, 3514, 3832
Zero-point energy: 673 kJ/mol
Entropy at 298.15 K (vibrations below 60 cm^-1 counted as 60): 594.6 J/(mol K)
Rotational constants (GHz): 0.428, 0.207, 0.145